Relaxed molecules: computed positions (Å); atoms in the order of the SMILES, hydrogens last

## Nc1ccc(CCl)cc1

atom x y z
N1 -2.023 1.299 -1.834
C2 -1.090 0.701 -0.988
C3 -1.502 -0.189 0.007
C4 -0.579 -0.735 0.886
C5 0.772 -0.408 0.803
C6 1.761 -1.005 1.743
Cl7 2.444 -2.552 1.109
C8 1.178 0.480 -0.191
C9 0.264 1.031 -1.076
H10 -2.864 0.764 -1.973
H11 -1.645 1.623 -2.708
H12 -2.550 -0.448 0.091
H13 -0.914 -1.427 1.647
H14 1.312 -1.254 2.698
H15 2.614 -0.352 1.901
H16 2.225 0.742 -0.276
H17 0.596 1.726 -1.836

## S[C@H]1CC[C@@H](c2ccncc2)CC1

atom x y z
S1 1.571 -2.087 2.346
C2 2.270 -0.585 1.571
C3 2.354 -0.824 0.064
C4 0.979 -0.861 -0.596
C5 0.197 0.424 -0.304
C6 -1.151 0.421 -0.971
C7 -2.114 -0.544 -0.676
C8 -3.343 -0.499 -1.321
N9 -3.679 0.425 -2.226
C10 -2.756 1.346 -2.505
C11 -1.498 1.383 -1.913
C12 0.079 0.642 1.208
C13 1.450 0.668 1.870
H14 1.709 -1.677 3.611
H15 3.277 -0.469 1.969
H16 2.933 -0.002 -0.366
H17 2.903 -1.744 -0.140
H18 0.412 -1.719 -0.227
H19 1.088 -0.991 -1.673
H20 0.768 1.262 -0.721
H21 -1.919 -1.326 0.045
H22 -4.098 -1.242 -1.101
H23 -3.034 2.091 -3.239
H24 -0.795 2.161 -2.186
H25 -0.447 1.578 1.402
H26 -0.521 -0.161 1.640
H27 2.015 1.528 1.494
H28 1.349 0.801 2.948